# Computed conformers (gas phase, atoms numbered as in the SMILES, hydrogens last, ±0.4 kJ/mol)

## CC(C)c1nccnn1

conformer,shape,energy above the lowest (kJ/mol)
1,C1-C2-C4-N5 -62°,0.00
2,C1-C2-C4-N5 119°,1.85

## O=C(N[C@@H]1CSC[C@H]1/N=N/c1ccccc1)c1nnsn1

conformer,shape,energy above the lowest (kJ/mol)
1,O1-C2-N3-C4 9°; C2-N3-C4-C5 -79°; C7-C8-N9-N10 -155°; N9-N10-C11-C12 -15°; O1-C2-C17-N18 -174°; hydrogen bond N3-H···N10 2.29 Å,0.00
2,O1-C2-N3-C4 10°; C2-N3-C4-C5 -146°; C7-C8-N9-N10 -141°; N9-N10-C11-C12 27°; O1-C2-C17-N18 -178°,0.04
3,O1-C2-N3-C4 2°; C2-N3-C4-C5 -158°; C7-C8-N9-N10 -121°; N9-N10-C11-C12 170°; O1-C2-C17-N18 -177°,0.87
4,O1-C2-N3-C4 4°; C2-N3-C4-C5 -165°; C7-C8-N9-N10 -3°; N9-N10-C11-C12 12°; O1-C2-C17-N18 -175°,1.23

## CS(=O)(=O)/C(=C/n1nnc(F)n1)c1nnco1

conformer,shape,energy above the lowest (kJ/mol)
1,C1-S2-C5-C6 -113°; C5-C6-N7-N8 178°; S2-C5-C13-N14 -69°,0.00
2,C1-S2-C5-C6 115°; C5-C6-N7-N8 8°; S2-C5-C13-N14 66°,3.73
3,C1-S2-C5-C6 106°; C5-C6-N7-N8 -167°; S2-C5-C13-N14 -116°,13.36

## CS(=O)(=O)/C(=C\n1nnc(F)n1)c1nnco1

conformer,shape,energy above the lowest (kJ/mol)
1,C1-S2-C5-C6 95°; C5-C6-N7-N8 -40°; S2-C5-C13-N14 -136°,0.00
2,C1-S2-C5-C6 90°; C5-C6-N7-N8 155°; S2-C5-C13-N14 -133°,1.05
3,C1-S2-C5-C6 -103°; C5-C6-N7-N8 46°; S2-C5-C13-N14 -41°,2.39
4,C1-S2-C5-C6 100°; C5-C6-N7-N8 147°; S2-C5-C13-N14 44°,4.38
5,C1-S2-C5-C6 -143°; C5-C6-N7-N8 150°; S2-C5-C13-N14 2°,10.02

## C#C[C@@H](N)[C@@H](OC)C(=O)N[C@@H]1C[C@@H](NN)O[C@H](N)[C@H]1C(C)C

conformer,shape,energy above the lowest (kJ/mol)
1,C2-C3-N4-H25 47°; C2-C3-C5-O6 47°; C3-C5-O6-C7 -152°; C3-C5-C8-O9 -141°; C5-C8-N10-C11 173°; N10 on C11 equatorial; N14 on C13 axial; N18 on C17 equatorial; C20 on C19 equatorial; hydrogen bond N10-H···N4 1.97 Å; hydrogen bond N15-H···O16 2.29 Å,0.00
2,C2-C3-N4-H25 81°; C2-C3-C5-O6 76°; C3-C5-O6-C7 -163°; C3-C5-C8-O9 92°; C5-C8-N10-C11 166°,0.55
3,C2-C3-N4-H25 62°; C2-C3-C5-O6 66°; C3-C5-O6-C7 -177°; C3-C5-C8-O9 -58°; C5-C8-N10-C11 178°,19.09
4,C2-C3-N4-H25 54°; C2-C3-C5-O6 -180°; C3-C5-O6-C7 -82°; C3-C5-C8-O9 85°; C5-C8-N10-C11 -166°,21.96
5,C2-C3-N4-H25 50°; C2-C3-C5-O6 149°; C3-C5-O6-C7 -84°; C3-C5-C8-O9 47°; C5-C8-N10-C11 178°,25.96

## C#C[C@@H](N)[C@@H](OC)C(=O)N[C@H]1C[C@H](NN)O[C@H](N)[C@H]1C(C)C

conformer,shape,energy above the lowest (kJ/mol)
1,C2-C3-N4-H25 58°; C2-C3-C5-O6 163°; C3-C5-O6-C7 -169°; C3-C5-C8-O9 -108°; C5-C8-N10-C11 -175°; N10 on C11 axial; N14 on C13 equatorial; N18 on C17 equatorial; C20 on C19 equatorial,0.00
2,C2-C3-N4-H25 -65°; C2-C3-C5-O6 49°; C3-C5-O6-C7 -138°; C3-C5-C8-O9 63°; C5-C8-N10-C11 180°; hydrogen bond N4-H···O9 2.11 Å,5.86
3,C2-C3-N4-H25 179°; C2-C3-C5-O6 169°; C3-C5-O6-C7 -176°; C3-C5-C8-O9 -88°; C5-C8-N10-C11 -176°; N10 on C11 axial; N14 on C13 equatorial; N18 on C17 equatorial; C20 on C19 equatorial,14.15
4,C2-C3-N4-H25 175°; C2-C3-C5-O6 162°; C3-C5-O6-C7 -169°; C3-C5-C8-O9 -110°; C5-C8-N10-C11 -168°,16.67
5,C2-C3-N4-H25 -41°; C2-C3-C5-O6 78°; C3-C5-O6-C7 -161°; C3-C5-C8-O9 91°; C5-C8-N10-C11 171°; N10 on C11 equatorial; N14 on C13 axial; N18 on C17 axial; C20 on C19 axial; hydrogen bond N15-H···O16 2.26 Å,22.59